Calculated positions (Å) and forces (eV/Å, ±0.009), distorted molecules. Atoms in the order of the SMILES, hydrogens last

## C=C[C@@H](N)S/C=C/Oc1ccccc1

Energy above the relaxed shape: 1.061 eV

| atom | x (Å) | y (Å) | z (Å) | Fx (eV/Å) | Fy (eV/Å) | Fz (eV/Å) |
| --- | --- | --- | --- | --- | --- | --- |
| C1 | 0.312 | -0.417 | 4.510 | 0.052 | -0.059 | -0.036 |
| C2 | 1.092 | 0.556 | 4.042 | -0.051 | 0.188 | -0.253 |
| C3 | 2.150 | 0.373 | 3.000 | 1.220 | 0.265 | 0.599 |
| N4 | 2.259 | -0.986 | 2.554 | -0.080 | 0.176 | -0.209 |
| S5 | 2.178 | 1.725 | 1.755 | -4.299 | -1.577 | -1.505 |
| C6 | 0.295 | 1.082 | 1.085 | 2.172 | 1.064 | 0.069 |
| C7 | 0.180 | 0.474 | -0.098 | 0.678 | 0.382 | 0.217 |
| O8 | -1.029 | 0.040 | -0.551 | -0.143 | -0.175 | 0.105 |
| C9 | -1.187 | -0.071 | -1.913 | 0.033 | 0.031 | -0.008 |
| C10 | -2.090 | -1.031 | -2.356 | -0.004 | -0.004 | 0.016 |
| C11 | -2.320 | -1.172 | -3.717 | 0.023 | 0.014 | -0.010 |
| C12 | -1.650 | -0.364 | -4.633 | -0.010 | -0.007 | 0.023 |
| C13 | -0.757 | 0.596 | -4.175 | -0.012 | -0.004 | -0.006 |
| C14 | -0.524 | 0.755 | -2.812 | 0.014 | 0.014 | 0.002 |
| H15 | -0.446 | -0.206 | 5.249 | 0.005 | 0.011 | 0.034 |
| H16 | 0.429 | -1.440 | 4.183 | -0.015 | 0.026 | -0.004 |
| H17 | 0.969 | 1.572 | 4.395 | -0.002 | 0.011 | 0.004 |
| H18 | 3.116 | 0.696 | 3.396 | 0.156 | -0.588 | 0.748 |
| H19 | 3.014 | -1.071 | 1.886 | -0.005 | -0.012 | 0.014 |
| H20 | 1.409 | -1.261 | 2.076 | -0.018 | 0.032 | -0.038 |
| H21 | -0.581 | 1.271 | 1.690 | 0.338 | 0.227 | 0.276 |
| H22 | 1.031 | 0.274 | -0.738 | -0.038 | 0.001 | -0.023 |
| H23 | -2.594 | -1.652 | -1.629 | 0.000 | -0.001 | -0.001 |
| H24 | -3.018 | -1.920 | -4.064 | -0.013 | -0.007 | -0.002 |
| H25 | -1.830 | -0.479 | -5.692 | 0.002 | -0.001 | -0.008 |
| H26 | -0.244 | 1.237 | -4.877 | 0.002 | 0.001 | 0.000 |
| H27 | 0.147 | 1.524 | -2.457 | -0.004 | -0.010 | 0.000 |

## COc1ccc([C@@H](O)CC(N)=O)cc1

Energy above the relaxed shape: 0.405 eV

| atom | x (Å) | y (Å) | z (Å) | Fx (eV/Å) | Fy (eV/Å) | Fz (eV/Å) |
| --- | --- | --- | --- | --- | --- | --- |
| C1 | 0.055 | -4.216 | -2.388 | -0.725 | 0.055 | -0.124 |
| O2 | -0.960 | -3.501 | -1.736 | -0.257 | 1.140 | 0.987 |
| C3 | -0.567 | -2.412 | -0.969 | 0.471 | -0.976 | -0.581 |
| C4 | 0.750 | -1.999 | -0.818 | -0.894 | -0.249 | -0.021 |
| C5 | 1.000 | -0.889 | -0.017 | 1.139 | -0.430 | -0.316 |
| C6 | 0.005 | -0.190 | 0.594 | -1.869 | 0.599 | 0.307 |
| C7 | 0.289 | 1.061 | 1.386 | 0.552 | -0.404 | 0.509 |
| O8 | 1.639 | 1.022 | 1.840 | -0.399 | -0.808 | -0.473 |
| C9 | 0.071 | 2.275 | 0.508 | -0.919 | 1.421 | 1.901 |
| C10 | 0.244 | 3.584 | 1.326 | 1.436 | -0.816 | 0.337 |
| N11 | -0.339 | 4.692 | 0.806 | 0.196 | -1.976 | 0.232 |
| O12 | 0.967 | 3.602 | 2.335 | -1.153 | 0.420 | -0.967 |
| C13 | -1.366 | -0.587 | 0.397 | 1.908 | 0.490 | 0.976 |
| C14 | -1.583 | -1.733 | -0.316 | -2.894 | -0.327 | -0.919 |
| H15 | 0.580 | -3.567 | -3.072 | 0.351 | -0.011 | -0.310 |
| H16 | 0.710 | -4.688 | -1.688 | 0.702 | -0.161 | 0.502 |
| H17 | -0.485 | -4.994 | -2.899 | 0.061 | -0.217 | -0.472 |
| H18 | 1.542 | -2.537 | -1.295 | 0.357 | -0.057 | -0.085 |
| H19 | 2.037 | -0.613 | 0.123 | -0.108 | 0.223 | 0.135 |
| H20 | -0.391 | 1.093 | 2.268 | 0.252 | 0.102 | -0.537 |
| H21 | 1.776 | 1.842 | 2.304 | 0.031 | 0.682 | 0.312 |
| H22 | -0.949 | 2.280 | 0.168 | -0.417 | -0.156 | -0.584 |
| H23 | 0.760 | 2.321 | -0.295 | 0.618 | -0.199 | -0.890 |
| H24 | -0.164 | 5.543 | 1.228 | 0.322 | 1.765 | 0.814 |
| H25 | -0.826 | 4.649 | -0.048 | -0.460 | -0.006 | -0.703 |
| H26 | -2.152 | -0.026 | 0.920 | 0.222 | -0.401 | -0.433 |
| H27 | -2.647 | -2.070 | -0.523 | 1.480 | 0.294 | 0.402 |

## OB(O)[C@H]1CC[C@H](CF)CC1

Energy above the relaxed shape: 1.598 eV

| atom | x (Å) | y (Å) | z (Å) | Fx (eV/Å) | Fy (eV/Å) | Fz (eV/Å) |
| --- | --- | --- | --- | --- | --- | --- |
| O1 | 1.641 | 1.497 | 2.231 | 0.996 | 3.341 | 1.884 |
| B2 | 1.852 | 0.558 | 1.329 | -0.867 | -1.093 | -0.583 |
| O3 | 3.054 | 0.574 | 0.737 | 1.393 | -1.862 | -2.273 |
| C4 | 0.680 | -0.521 | 1.061 | 2.450 | -0.245 | 2.546 |
| C5 | -0.695 | 0.081 | 1.276 | -0.175 | -4.237 | 2.308 |
| C6 | -1.080 | 0.947 | 0.223 | -2.567 | 5.387 | -2.308 |
| C7 | -1.060 | 0.445 | -1.233 | 2.617 | -2.745 | 2.960 |
| C8 | -2.141 | -0.559 | -1.423 | 3.162 | -3.243 | -2.398 |
| F9 | -3.325 | -0.030 | -1.342 | -3.065 | 1.436 | 0.014 |
| C10 | 0.394 | -0.204 | -1.434 | -0.972 | 0.128 | 1.850 |
| C11 | 0.818 | -1.172 | -0.247 | -2.819 | -2.282 | -2.626 |
| H12 | 2.381 | 2.195 | 2.334 | -1.783 | -2.045 | -0.388 |
| H13 | 3.161 | -0.159 | 0.059 | -0.182 | 1.520 | 1.367 |
| H14 | 0.951 | -1.347 | 1.854 | -0.815 | 1.446 | -1.010 |
| H15 | -0.762 | 0.501 | 2.282 | 0.038 | 0.346 | -0.300 |
| H16 | -1.399 | -0.813 | 1.317 | 0.484 | 0.913 | -0.042 |
| H17 | -0.431 | 1.888 | 0.224 | -0.701 | -0.987 | 0.177 |
| H18 | -2.173 | 1.361 | 0.405 | 2.024 | -0.680 | -0.188 |
| H19 | -1.158 | 1.205 | -1.920 | -0.384 | 1.863 | -1.361 |
| H20 | -1.947 | -1.056 | -2.455 | -0.723 | 0.852 | 1.145 |
| H21 | -2.092 | -1.424 | -0.755 | 0.187 | 0.308 | 0.336 |
| H22 | 0.443 | -0.711 | -2.354 | 0.033 | -0.762 | -1.234 |
| H23 | 1.127 | 0.603 | -1.480 | -0.064 | 0.161 | 0.065 |
| H24 | 0.100 | -2.151 | -0.248 | 1.285 | 2.160 | -0.221 |
| H25 | 1.762 | -1.648 | -0.502 | 0.442 | 0.321 | 0.283 |

## C=CC/C=C/O[C@@H](C=C)SC

Energy above the relaxed shape: 1.019 eV

| atom | x (Å) | y (Å) | z (Å) | Fx (eV/Å) | Fy (eV/Å) | Fz (eV/Å) |
| --- | --- | --- | --- | --- | --- | --- |
| C1 | 0.393 | -0.866 | 4.715 | -0.317 | -0.313 | -0.165 |
| C2 | -0.219 | -0.541 | 3.577 | -2.590 | -2.436 | -1.446 |
| C3 | 0.050 | 0.715 | 2.800 | -0.251 | -0.185 | -0.229 |
| C4 | 0.586 | 0.416 | 1.431 | 0.027 | 0.026 | 0.004 |
| C5 | -0.053 | 0.770 | 0.320 | -0.020 | 0.012 | -0.009 |
| O6 | 0.447 | 0.462 | -0.915 | 0.018 | -0.003 | 0.027 |
| C7 | -0.255 | 1.016 | -2.002 | -0.020 | 0.012 | -0.009 |
| C8 | 0.538 | 0.815 | -3.251 | -0.018 | 0.022 | 0.005 |
| C9 | 1.640 | 0.074 | -3.338 | 0.015 | -0.017 | -0.014 |
| S10 | -1.936 | 0.327 | -2.187 | -0.005 | 0.000 | 0.004 |
| C11 | -1.510 | -1.410 | -2.401 | 0.015 | 0.015 | 0.009 |
| H12 | 1.130 | -0.209 | 5.159 | 0.003 | 0.056 | -0.057 |
| H13 | 0.175 | -1.790 | 5.230 | 0.015 | 0.021 | 0.014 |
| H14 | -1.167 | -1.425 | 3.020 | 3.112 | 2.900 | 1.811 |
| H15 | 0.759 | 1.330 | 3.360 | 0.001 | -0.065 | 0.051 |
| H16 | -0.873 | 1.292 | 2.702 | 0.014 | -0.002 | 0.008 |
| H17 | 1.519 | -0.129 | 1.355 | -0.004 | -0.007 | 0.000 |
| H18 | -1.000 | 1.298 | 0.329 | 0.008 | -0.010 | -0.001 |
| H19 | -0.435 | 2.083 | -1.838 | 0.010 | -0.011 | -0.003 |
| H20 | 0.127 | 1.306 | -4.123 | -0.005 | -0.004 | -0.005 |
| H21 | 2.051 | -0.422 | -2.472 | 0.004 | 0.000 | 0.009 |
| H22 | 2.149 | -0.039 | -4.283 | 0.001 | 0.003 | 0.004 |
| H23 | -0.941 | -1.561 | -3.314 | -0.003 | -0.003 | 0.000 |
| H24 | -0.943 | -1.764 | -1.544 | -0.003 | 0.003 | -0.003 |
| H25 | -2.451 | -1.950 | -2.461 | -0.008 | -0.013 | -0.005 |

## C=CC/N=C/c1ccc(C#N)cc1

Energy above the relaxed shape: 0.540 eV

| atom | x (Å) | y (Å) | z (Å) | Fx (eV/Å) | Fy (eV/Å) | Fz (eV/Å) |
| --- | --- | --- | --- | --- | --- | --- |
| C1 | -1.204 | 0.521 | -3.587 | -0.078 | -0.110 | -0.288 |
| C2 | -0.713 | -0.706 | -3.742 | -0.601 | -1.753 | -3.086 |
| C3 | 0.084 | -1.452 | -2.714 | 0.004 | -0.188 | -0.120 |
| N4 | 0.387 | -0.636 | -1.557 | -0.036 | 0.049 | -0.010 |
| C5 | -0.080 | -1.020 | -0.440 | -0.004 | -0.023 | -0.044 |
| C6 | 0.154 | -0.270 | 0.803 | 0.009 | 0.007 | -0.004 |
| C7 | -0.394 | -0.738 | 1.995 | -0.013 | -0.005 | 0.043 |
| C8 | -0.194 | -0.050 | 3.184 | 0.015 | 0.000 | -0.043 |
| C9 | 0.565 | 1.120 | 3.176 | -0.012 | -0.003 | 0.027 |
| C10 | 0.778 | 1.838 | 4.400 | 0.000 | 0.004 | 0.005 |
| N11 | 0.948 | 2.416 | 5.389 | -0.001 | -0.007 | -0.014 |
| C12 | 1.118 | 1.598 | 1.983 | 0.006 | -0.004 | -0.034 |
| C13 | 0.913 | 0.905 | 0.804 | -0.001 | 0.005 | 0.023 |
| H14 | -1.774 | 0.991 | -4.375 | 0.008 | 0.009 | 0.027 |
| H15 | -1.038 | 1.080 | -2.678 | 0.031 | -0.036 | 0.028 |
| H16 | -0.921 | -1.352 | -4.850 | 0.661 | 2.022 | 3.490 |
| H17 | -0.450 | -2.372 | -2.437 | 0.003 | 0.016 | -0.006 |
| H18 | 1.034 | -1.757 | -3.160 | 0.003 | 0.003 | -0.008 |
| H19 | -0.684 | -1.931 | -0.348 | 0.002 | 0.008 | 0.001 |
| H20 | -0.981 | -1.647 | 1.994 | 0.006 | 0.008 | -0.007 |
| H21 | -0.617 | -0.409 | 4.110 | -0.007 | -0.006 | 0.013 |
| H22 | 1.703 | 2.505 | 1.994 | 0.003 | 0.004 | 0.002 |
| H23 | 1.331 | 1.254 | -0.129 | 0.001 | -0.001 | 0.002 |

## C=CCn1cccc1

Energy above the relaxed shape: 0.247 eV

| atom | x (Å) | y (Å) | z (Å) | Fx (eV/Å) | Fy (eV/Å) | Fz (eV/Å) |
| --- | --- | --- | --- | --- | --- | --- |
| C1 | 2.147 | 0.381 | 0.401 | 1.605 | 1.639 | 0.478 |
| C2 | 1.907 | -0.870 | 0.125 | -2.037 | -1.297 | -0.094 |
| C3 | 0.480 | -1.421 | -0.151 | 2.003 | 1.193 | 0.161 |
| N4 | -0.509 | -0.407 | -0.140 | -0.487 | -0.160 | 0.289 |
| C5 | -0.862 | 0.380 | -1.187 | 1.696 | -1.017 | -2.191 |
| C6 | -1.753 | 1.288 | -0.780 | -1.722 | 1.952 | 0.434 |
| C7 | -1.980 | 1.061 | 0.623 | -0.389 | 0.552 | -0.452 |
| C8 | -1.198 | 0.002 | 0.968 | 0.152 | 0.181 | -0.521 |
| H9 | 3.168 | 0.753 | 0.635 | -0.838 | -0.443 | -0.273 |
| H10 | 1.375 | 1.124 | 0.404 | -0.375 | 0.192 | 0.028 |
| H11 | 2.648 | -1.626 | 0.119 | 0.826 | -0.499 | 0.002 |
| H12 | 0.241 | -2.164 | 0.568 | -0.217 | -0.686 | 0.655 |
| H13 | 0.538 | -1.881 | -1.106 | -0.298 | -0.517 | -0.941 |
| H14 | -0.395 | 0.214 | -2.186 | -0.546 | 0.185 | 1.097 |
| H15 | -2.222 | 2.068 | -1.407 | 0.390 | -0.693 | 0.551 |
| H16 | -2.644 | 1.610 | 1.277 | 0.129 | -0.131 | -0.153 |
| H17 | -1.054 | -0.489 | 1.884 | 0.108 | -0.452 | 0.932 |

## CC(=O)[C@@H]1C[C@@H]1/C=C\C(=O)O

Energy above the relaxed shape: 2.205 eV

| atom | x (Å) | y (Å) | z (Å) | Fx (eV/Å) | Fy (eV/Å) | Fz (eV/Å) |
| --- | --- | --- | --- | --- | --- | --- |
| C1 | 0.410 | -2.328 | 2.153 | 3.795 | -2.514 | -5.958 |
| C2 | 0.764 | -0.947 | 1.711 | 1.175 | -9.557 | -6.158 |
| O3 | 0.653 | -0.100 | 2.403 | -1.460 | 10.636 | 8.410 |
| C4 | 1.351 | -0.776 | 0.383 | -0.745 | 2.611 | -0.448 |
| C5 | 1.976 | 0.570 | 0.077 | 0.853 | -0.062 | 0.254 |
| C6 | 0.684 | 0.330 | -0.524 | -2.393 | -0.466 | -0.940 |
| C7 | -0.486 | 1.078 | -0.008 | -0.828 | -0.134 | -0.384 |
| C8 | -1.596 | 1.434 | -0.739 | 2.320 | 0.468 | 1.822 |
| C9 | -1.762 | 1.194 | -2.163 | -4.311 | 1.784 | 3.059 |
| O10 | -1.176 | 0.473 | -2.844 | 2.758 | -2.412 | -3.399 |
| O11 | -2.997 | 1.744 | -2.481 | 0.069 | -0.566 | -4.610 |
| H12 | -0.226 | -2.814 | 1.377 | 0.048 | 0.287 | 0.841 |
| H13 | 0.143 | -2.476 | 3.105 | -1.190 | -0.189 | 3.405 |
| H14 | 1.470 | -2.931 | 1.929 | -2.501 | 1.229 | 0.867 |
| H15 | 1.577 | -1.552 | -0.249 | 0.807 | -1.915 | -0.845 |
| H16 | 2.788 | 0.528 | -0.615 | 0.599 | 0.217 | 0.019 |
| H17 | 1.994 | 1.320 | 0.875 | 0.195 | -0.556 | -0.274 |
| H18 | 0.539 | 0.005 | -1.576 | 0.618 | 0.410 | 0.936 |
| H19 | -0.442 | 1.296 | 1.073 | -0.236 | 0.153 | -0.733 |
| H20 | -2.321 | 2.064 | -0.257 | -0.280 | -0.088 | 0.001 |
| H21 | -3.160 | 1.541 | -3.549 | 0.706 | 0.665 | 4.138 |